**Bond dissociation enthalpies (computed, gas phase, 298.15 K, ±1.9 kJ/mol)**

**CSC1CCCCSC1**

bond: radicals formed | bond dissociation enthalpy (kJ/mol)
C-S: C[S] + [CH]1CCCCSC1 | 293.7
C-S: methyl radical, [CH3] + [S]C1CCCCSC1 | 309.0
C-H: CS[C]1CCCCSC1 + hydrogen atom, [H] | 378.0
C-H: CSC1[CH]SCCCC1 + hydrogen atom, [H] | 384.3
C-H: CSC1CCC[CH]SC1 + hydrogen atom, [H] | 385.0
C-H: [CH2]SC1CCCCSC1 + hydrogen atom, [H] | 391.0
C-H: CSC1[CH]CCCSC1 + hydrogen atom, [H] | 399.0
C-H: CSC1CC[CH]CSC1 + hydrogen atom, [H] | 405.1
C-H: CSC1C[CH]CCSC1 + hydrogen atom, [H] | 407.1

**CSC1CCCS1**

C-S: C[S] + [CH]1CCCS1 | 271.8
C-S: methyl radical, [CH3] + [S]C1CCCS1 | 295.6
C-H: CS[C]1CCCS1 + hydrogen atom, [H] | 368.1
C-H: CSC1CC[CH]S1 + hydrogen atom, [H] | 383.0
C-H: [CH2]SC1CCCS1 + hydrogen atom, [H] | 392.0
C-H: CSC1[CH]CCS1 + hydrogen atom, [H] | 408.4
C-H: CSC1C[CH]CS1 + hydrogen atom, [H] | 408.8

**CSC1CCCSC1**

C-S: C[S] + [CH]1CCCSC1 | 301.8
C-S: methyl radical, [CH3] + [S]C1CCCSC1 | 309.8
C-H: CS[C]1CCCSC1 + hydrogen atom, [H] | 384.8
C-H: CSC1[CH]SCCC1 + hydrogen atom, [H] | 390.8
C-H: [CH2]SC1CCCSC1 + hydrogen atom, [H] | 390.9
C-H: CSC1CC[CH]SC1 + hydrogen atom, [H] | 391.7
C-H: CSC1C[CH]CSC1 + hydrogen atom, [H] | 410.5
C-H: CSC1[CH]CCSC1 + hydrogen atom, [H] | 417.7

**CSC1CCNCCO1**

C-S: C[S] + [CH]1CCNCCO1 | 294.4
C-S: methyl radical, [CH3] + [S]C1CCNCCO1 | 312.6
C-H: CSC1C[CH]NCCO1 + hydrogen atom, [H] | 380.2
C-H: CSC1CCN[CH]CO1 + hydrogen atom, [H] | 381.0
C-H: CS[C]1CCNCCO1 + hydrogen atom, [H] | 384.9
C-H: [CH2]SC1CCNCCO1 + hydrogen atom, [H] | 395.7
N-H: CSC1CC[N]CCO1 + hydrogen atom, [H] | 398.0
C-H: CSC1[CH]CNCCO1 + hydrogen atom, [H] | 407.0
C-H: CSC1CCNC[CH]O1 + hydrogen atom, [H] | 411.3

**CSC1CCON1C#N**

C-S: C[S] + N#CN1[CH]CCO1 | 297.9
C-S: methyl radical, [CH3] + N#CN1OCCC1[S] | 320.6
C-N: CSC1CCO[N]1 + [C]#N | 367.0
C-H: CS[C]1CCON1C#N + hydrogen atom, [H] | 388.3
C-H: [CH2]SC1CCON1C#N + hydrogen atom, [H] | 399.5
C-H: CSC1C[CH]ON1C#N + hydrogen atom, [H] | 404.1
C-H: CSC1[CH]CON1C#N + hydrogen atom, [H] | 415.4

**CSC1CCSC1**

C-S: C[S] + [CH]1CCSC1 | 298.7
C-S: methyl radical, [CH3] + [S]C1CCSC1 | 310.4
C-H: CSC1[CH]SCC1 + hydrogen atom, [H] | 375.6
C-H: CSC1C[CH]SC1 + hydrogen atom, [H] | 381.8
C-H: CS[C]1CCSC1 + hydrogen atom, [H] | 386.1
C-H: [CH2]SC1CCSC1 + hydrogen atom, [H] | 392.5
C-H: CSC1[CH]CSC1 + hydrogen atom, [H] | 411.2

**CSC1CNCOC1**

C-S: methyl radical, [CH3] + [S]C1CNCOC1 | 305.5
C-S: C[S] + [CH]1CNCOC1 | 309.6
C-H: [CH2]SC1CNCOC1 + hydrogen atom, [H] | 390.3
C-H: CS[C]1CNCOC1 + hydrogen atom, [H] | 393.1
C-H: CSC1[CH]NCOC1 + hydrogen atom, [H] | 394.4
C-H: CSC1[CH]OCNC1 + hydrogen atom, [H] | 395.0
C-H: CSC1CN[CH]OC1 + hydrogen atom, [H] | 397.7
N-H: CSC1C[N]COC1 + hydrogen atom, [H] | 412.4